Bond lengths and angles of N[C@@]1([N+](=O)[O-])C[C@H]2CCSC[C@@H]21 (computed, gas phase, atoms numbered as in the SMILES, hydrogens last)

bond,length (Å)
N1-C2,1.416
C2-N3,1.543
N3=O4,1.220
N3-O5,1.223
C2-C6,1.543
C6-C7,1.545
C7-C8,1.508
C8-C9,1.533
C9-S10,1.823
S10-C11,1.825
C11-C12,1.505
C12-C2,1.549
C12-C7,1.531
N1-H13,1.012
N1-H14,1.012
C6-H15,1.085
C6-H16,1.089
C7-H17,1.093
C8-H18,1.092
C8-H19,1.092
C9-H20,1.091
C9-H21,1.089
C11-H22,1.089
C11-H23,1.091
C12-H24,1.092

angle,value (degrees)
N1-C2-N3,111.1
N1-C2-C6,118.8
N1-C2-C12,118.0
N3-C2-C6,111.3
N3-C2-C12,107.7
C6-C2-C12,87.6
C2-N3-O4,119.8
C2-N3-O5,115.3
O4-N3-O5,124.9
C2-C6-C7,87.8
C6-C7-C8,128.7
C6-C7-C12,88.2
C8-C7-C12,113.0
C7-C8-C9,106.3